Computed acidities (isolated molecules, 298.15 K, ±0.5 kcal/mol):

O=C(CCF)OP(=O)(O)O:

ion formed,atom,deprotonation enthalpy (kcal/mol)
O=C(CCF)OP(=O)([O-])O,O,317.5

CC(C)(C)C1CC(=O)N(CN)C1:

ion formed,atom,deprotonation enthalpy (kcal/mol)
CC(C)(C)C1[CH-]C(=O)N(CN)C1,C,368.9
CC(C)(C)C1CC(=O)N(C[NH-])C1,N,382.7

O=CC(O)C1CCCNCS1:

ion formed,atom,deprotonation enthalpy (kcal/mol)
O=C[C-](O)C1CCCNCS1,C,353.3
O=CC([O-])C1CCCNCS1,O,358.6

CC(=O)OC1CCCC(C#N)C1:

ion formed,atom,deprotonation enthalpy (kcal/mol)
[CH2-]C(=O)OC1CCCC(C#N)C1,C,362.9
CC(=O)OC1CCC[C-](C#N)C1,C,369.0